Relaxed molecules, computed positions (Å). Atoms in no particular order

atom x y z
C1 -1.245 -0.145 3.637
C2 0.145 0.263 -1.393
C3 -0.123 -0.705 2.891
H4 -1.389 0.339 -4.523
C5 2.396 0.996 1.553
H6 -1.924 0.077 -1.096
C7 0.226 -0.247 1.488
H8 -1.729 -0.631 1.073
H9 2.965 1.901 1.702
H10 0.723 -1.087 3.452
C11 1.066 0.995 1.613
H12 -1.711 -0.835 -3.171
H13 1.125 0.316 -0.936
H14 2.947 0.089 1.343
C15 -0.945 0.099 -0.632
O16 -1.324 -1.458 3.051
N17 -0.997 -0.012 0.756
H18 0.516 1.908 1.809
C19 0.085 0.435 -2.863
H20 0.829 -1.035 1.012
C21 0.419 -0.721 -3.771
H22 0.978 -0.519 -4.673
H23 0.421 1.399 -3.227
H24 -1.215 -0.138 4.719
H25 -1.874 0.596 3.163
H26 0.631 -1.667 -3.296
C27 -0.994 -0.211 -3.682

Bonds of each atom but hydrogen, with their lengths:
C1: C3 1.459, O16 1.440, H24 1.082, H25 1.081
C2: H13 1.083, C15 1.339, C19 1.481
C3: C1 1.459, C7 1.517, H10 1.085, O16 1.427
C5: H9 1.079, C11 1.331, H14 1.082
C7: C3 1.517, C11 1.505, N17 1.445, H20 1.101
C11: C5 1.331, C7 1.505, H18 1.084
C15: C2 1.339, H6 1.084, N17 1.393
O16: C1 1.440, C3 1.427
N17: C7 1.445, H8 1.010, C15 1.393
C19: C2 1.481, C21 1.507, H23 1.084, C27 1.501
C21: C19 1.507, H22 1.080, H26 1.080, C27 1.505
C27: H4 1.080, H12 1.079, C19 1.501, C21 1.505

Double bonds: C2=C15, C5=C11

SMILES: C=C[C@H](N/C=C/C1CC1)[C@H]1CO1

Atoms in the order of the SMILES: C5, C11, C7, N17, C15, C2, C19, C27, C21, C3, C1, O16


atom x y z
H1 -1.453 0.434 -0.779
H2 1.020 2.000 -1.688
C3 -1.573 1.955 -2.284
C4 -0.117 -0.218 1.865
H5 -0.038 0.786 2.259
C6 -0.380 -2.764 0.976
C7 0.459 -0.543 0.640
H8 -0.499 -3.788 0.646
H9 0.736 -2.157 -0.758
H10 -1.239 -0.969 3.535
C11 -0.790 -1.203 2.577
N12 -0.930 -2.461 2.155
H13 3.057 1.373 -0.578
C14 0.451 1.272 -1.122
C15 0.314 -1.852 0.189
C16 2.516 0.638 0.003
C17 1.195 0.470 -0.160
H18 -2.734 3.206 -3.779
H19 3.073 0.045 0.715
C20 -0.873 1.158 -1.337
C21 -2.195 2.618 -3.078

Bonds of each atom but hydrogen, with their lengths:
C3: C20 1.422, C21 1.207
C4: H5 1.081, C7 1.392, C11 1.389
C6: H8 1.082, N12 1.336, C15 1.390
C7: C4 1.392, C15 1.392, C17 1.486
C11: C4 1.389, H10 1.084, N12 1.334
N12: C6 1.336, C11 1.334
C14: H2 1.084, C17 1.457, C20 1.346
C15: C6 1.390, C7 1.392, H9 1.081
C16: H13 1.082, C17 1.342, H19 1.081
C17: C7 1.486, C14 1.457, C16 1.342
C20: H1 1.083, C3 1.422, C14 1.346
C21: C3 1.207, H18 1.062

Double bonds: C14=C20, C16=C17
Triple bond: C3#C21
Aromatic bonds: C4:C7, C4:C11, C6:N12, C6:C15, C7:C15, C11:N12

SMILES: C#C/C=C/C(=C)c1ccncc1

Atoms in the order of the SMILES: C21, C3, C20, C14, C17, C16, C7, C4, C11, N12, C6, C15


atom x y z
O1 -1.641 1.768 0.558
C2 0.838 1.697 -1.811
H3 -2.349 1.931 1.194
H4 1.050 -1.020 1.631
O5 0.127 -3.156 0.558
N6 0.155 0.739 -1.138
O7 1.727 2.373 -1.337
H8 -0.612 0.265 -1.582
H9 1.151 1.214 0.563
H10 -0.589 -3.736 0.268
C11 -0.845 0.847 1.118
C12 0.836 -0.903 0.571
H13 0.509 1.792 -2.855
H14 1.750 -1.119 0.020
O15 -1.226 -1.658 -0.411
O16 -1.045 0.366 2.202
C17 0.369 0.511 0.266
C18 -0.206 -1.913 0.182

Bonds of each atom but hydrogen, with their lengths:
O1: H3 0.966, C11 1.340
C2: N6 1.355, O7 1.213, H13 1.099
O5: H10 0.966, C18 1.341
N6: C2 1.355, H8 1.005, C17 1.438
O7: C2 1.213
C11: O1 1.340, O16 1.203, C17 1.521
C12: H4 1.088, H14 1.089, C17 1.520, C18 1.502
O15: C18 1.207
O16: C11 1.203
C17: N6 1.438, H9 1.093, C11 1.521, C12 1.520
C18: O5 1.341, C12 1.502, O15 1.207

Double bonds: C2=O7, C11=O16, O15=C18

SMILES: O=CN[C@H](CC(=O)O)C(=O)O

Atoms in the order of the SMILES: O7, C2, N6, C17, C12, C18, O15, O5, C11, O16, O1


atom x y z
N1 0.073 -0.057 -1.508
H2 1.823 1.702 -0.471
H3 -0.214 -2.117 -1.803
H4 -0.760 0.209 4.587
O5 0.447 -0.439 2.398
C6 0.603 1.133 -2.150
C7 -0.744 -0.387 2.553
H8 0.738 0.920 -3.209
H9 -1.814 1.148 3.510
H10 1.464 -1.656 -1.443
C11 -1.453 0.150 3.754
C12 0.548 -1.357 -1.952
O13 -1.628 -0.817 1.621
C14 1.914 1.577 -1.547
H15 -0.121 1.937 -2.036
C16 -1.033 -1.150 0.383
H17 2.258 2.505 -2.004
C18 -0.593 0.122 -0.339
O19 -0.852 1.223 0.114
H20 -0.182 -1.813 0.535
H21 -1.800 -1.665 -0.191
H22 0.756 -1.301 -3.017
F23 2.881 0.604 -1.785
H24 -2.309 -0.468 4.004

Bonds of each atom but hydrogen, with their lengths:
N1: C6 1.452, C12 1.454, C18 1.357
O5: C7 1.202
C6: N1 1.452, H8 1.089, C14 1.510, H15 1.088
C7: O5 1.202, C11 1.494, O13 1.355
C11: H4 1.085, C7 1.494, H9 1.089, H24 1.085
C12: N1 1.454, H3 1.086, H10 1.090, H22 1.087
O13: C7 1.355, C16 1.413
C14: H2 1.087, C6 1.510, H17 1.090, F23 1.392
C16: O13 1.413, C18 1.527, H20 1.089, H21 1.088
C18: N1 1.357, C16 1.527, O19 1.218
O19: C18 1.218
F23: C14 1.392

Double bonds: O5=C7, C18=O19

SMILES: CC(=O)OCC(=O)N(C)CCF

Atoms in the order of the SMILES: C11, C7, O5, O13, C16, C18, O19, N1, C12, C6, C14, F23